**Bond lengths and angles, calculated (isolated molecules, atoms numbered as in the SMILES, hydrogens last)**

CO[C@H]1[C@H](C#N)S[C@]2([N+](=O)[O-])[C@@H](OC(F)(F)F)CN[C@H]12:

bond: length (Å)
- C1-O2: 1.417
- O2-C3: 1.403
- C3-C4: 1.531
- C4-C5: 1.461
- C5#N6: 1.156
- C4-S7: 1.827
- S7-C8: 1.812
- C8-N9: 1.512
- N9=O10: 1.216
- N9-O11: 1.219
- C8-C12: 1.529
- C12-O13: 1.440
- O13-C14: 1.345
- C14-F15: 1.317
- C14-F16: 1.331
- C14-F17: 1.339
- C12-C18: 1.521
- C18-N19: 1.469
- N19-C20: 1.468
- C20-C3: 1.529
- C20-C8: 1.538

angle: value (degrees)
- C1-O2-C3: 113.8
- O2-C3-C4: 104.9
- O2-C3-C20: 112.1
- C4-C3-C20: 107.3
- C3-C4-C5: 113.8
- C3-C4-S7: 105.8
- C5-C4-S7: 111.8
- C4-C5-N6: 178.2
- C4-S7-C8: 94.1
- S7-C8-N9: 108.1
- S7-C8-C12: 111.0
- S7-C8-C20: 108.8
- N9-C8-C12: 109.7
- N9-C8-C20: 114.8

CO[C@H]1[C@@H](C#N)S[C@@]2([N+](=O)[O-])[C@H](OC(F)(F)F)CN[C@H]12:

bond: length (Å)
- C1-O2: 1.419
- O2-C3: 1.389
- C3-C4: 1.580
- C4-C5: 1.459
- C5#N6: 1.156
- C4-S7: 1.855
- S7-C8: 1.776
- C8-N9: 1.533
- N9=O10: 1.221
- N9-O11: 1.218
- C8-C12: 1.533
- C12-O13: 1.421
- O13-C14: 1.345
- C14-F15: 1.315
- C14-F16: 1.339
- C14-F17: 1.335
- C12-C18: 1.561
- C18-N19: 1.478
- N19-C20: 1.440
- C20-C3: 1.508
- C20-C8: 1.545

angle: value (degrees)
- C1-O2-C3: 113.2
- O2-C3-C4: 113.7
- O2-C3-C20: 109.7
- C4-C3-C20: 103.8
- C3-C4-C5: 111.5
- C3-C4-S7: 109.0
- C5-C4-S7: 108.9
- C4-C5-N6: 179.3
- C4-S7-C8: 91.6
- S7-C8-N9: 111.3
- S7-C8-C12: 122.8
- S7-C8-C20: 104.2
- N9-C8-C12: 110.6
- N9-C8-C20: 107.8

CO[C@H]1[C@@H](C#N)S[C@@]2([N+](=O)[O-])[C@H](OC(F)(F)F)CN[C@@H]12:

bond: length (Å)
- C1-O2: 1.421
- O2-C3: 1.398
- C3-C4: 1.536
- C4-C5: 1.464
- C5#N6: 1.157
- C4-S7: 1.819
- S7-C8: 1.821
- C8-N9: 1.507
- N9=O10: 1.219
- N9-O11: 1.217
- C8-C12: 1.527
- C12-O13: 1.437
- O13-C14: 1.345
- C14-F15: 1.332
- C14-F16: 1.338
- C14-F17: 1.317
- C12-C18: 1.519
- C18-N19: 1.467
- N19-C20: 1.461
- C20-C3: 1.529
- C20-C8: 1.527

angle: value (degrees)
- C1-O2-C3: 112.8
- O2-C3-C4: 107.9
- O2-C3-C20: 113.9
- C4-C3-C20: 107.5
- C3-C4-C5: 112.9
- C3-C4-S7: 105.3
- C5-C4-S7: 111.2
- C4-C5-N6: 178.1
- C4-S7-C8: 94.4
- S7-C8-N9: 106.3
- S7-C8-C12: 111.9
- S7-C8-C20: 108.5
- N9-C8-C12: 111.5
- N9-C8-C20: 114.4

O=C(c1cc(F)no1)[C@H]1CC[C@H]2CCCCC[C@@H]2C1:

bond: length (Å)
- O1=C2: 1.213
- C2-C3: 1.489
- C3:C4: 1.358
- C4:C5: 1.411
- C5-F6: 1.313
- C5:N7: 1.303
- N7:O8: 1.386
- C2-C9: 1.510
- C9-C10: 1.526
- C10-C11: 1.525
- C11-C12: 1.528
- C12-C13: 1.530
- C13-C14: 1.530
- C14-C15: 1.529
- C15-C16: 1.529
- C16-C17: 1.530
- C17-C18: 1.530
- C18-C19: 1.528
- O8:C3: 1.350
- C19-C9: 1.539
- C18-C12: 1.533

angle: value (degrees)
- O1-C2-C3: 117.6
- O1-C2-C9: 125.0
- C3-C2-C9: 117.4
- C2-C3-C4: 130.6
- C2-C3-O8: 119.0
- C4-C3-O8: 110.4
- C3-C4-C5: 101.9
- C4-C5-F6: 126.2
- C4-C5-N7: 114.2
- F6-C5-N7: 119.5
- C5-N7-O8: 104.2
- N7-O8-C3: 109.3
- C2-C9-C10: 112.2
- C2-C9-C19: 110.1

O=C(c1cc(F)no1)[C@H]1CC[C@@H]2CCCCC[C@@H]2C1:

bond: length (Å)
- O1=C2: 1.213
- C2-C3: 1.487
- C3:C4: 1.357
- C4:C5: 1.411
- C5-F6: 1.313
- C5:N7: 1.303
- N7:O8: 1.386
- C2-C9: 1.504
- C9-C10: 1.521
- C10-C11: 1.522
- C11-C12: 1.530
- C12-C13: 1.535
- C13-C14: 1.530
- C14-C15: 1.530
- C15-C16: 1.526
- C16-C17: 1.528
- C17-C18: 1.536
- C18-C19: 1.530
- O8:C3: 1.350
- C19-C9: 1.537
- C18-C12: 1.535

angle: value (degrees)
- O1-C2-C3: 118.1
- O1-C2-C9: 124.3
- C3-C2-C9: 117.6
- C2-C3-C4: 130.9
- C2-C3-O8: 118.7
- C4-C3-O8: 110.4
- C3-C4-C5: 101.9
- C4-C5-F6: 126.2
- C4-C5-N7: 114.3
- F6-C5-N7: 119.6
- C5-N7-O8: 104.1
- N7-O8-C3: 109.3
- C2-C9-C10: 112.1
- C2-C9-C19: 108.7